Proton affinities, computed (isolated molecules, 298.15 K, ±2 kJ/mol)

CSCOC(=O)C(O)C=O

ion formed	atom	proton affinity (kJ/mol)
CSCOC(=[OH+])C(O)C=O	O	835.5
C[SH+]COC(=O)C(O)C=O	S	816.7
CSCOC(=O)C([OH2+])C=O	O	804.2
CSCOC(=O)C(O)C=[OH+]	O	802.3

CN(CS(C)(=O)=O)C(=O)CF

ion formed	atom	proton affinity (kJ/mol)
CN(CS(C)(=O)=O)C(=[OH+])CF	O	874.1

CC(=O)OCOS(=O)(=O)O

ion formed	atom	proton affinity (kJ/mol)
CC(=[OH+])OCOS(=O)(=O)O	O	800.4

C=Cc1ccncc1C(C)C

ion formed	atom	proton affinity (kJ/mol)
C=Cc1cc[nH+]cc1C(C)C	N	967.8

CC(=S)C1CCC1

ion formed	atom	proton affinity (kJ/mol)
CC(=[SH+])C1CCC1	S	865.9

Sc1ccc(-c2ccc(Cl)cc2)s1

ion formed	atom	proton affinity (kJ/mol)
[SH2+]c1ccc(-c2ccc(Cl)cc2)s1	S	785.2

CN(C)CNc1cccc(C(=O)O)c1

ion formed	atom	proton affinity (kJ/mol)
C[NH+](C)CNc1cccc(C(=O)O)c1	N	965.0
CN(C)C[NH2+]c1cccc(C(=O)O)c1	N	916.0
CN(C)CNc1cccc(C(O)=[OH+])c1	O	862.5

NCC=CCCN

ion formed	atom	proton affinity (kJ/mol)
NCC=CCC[NH3+]	N	985.4
NCCC=CC[NH3+]	N	949.9

C#CCCCOOC

ion formed	atom	proton affinity (kJ/mol)
C#CCCCO[OH+]C	O	821.6
C#CCCC[OH+]OC	O	820.2

CCC(CC=O)CCCl

ion formed	atom	proton affinity (kJ/mol)
CCC(CC=[OH+])CCCl	O	827.1

CCOCc1nc(CN)nc2nnsc12

ion formed	atom	proton affinity (kJ/mol)
CCOCc1nc(CN)[nH+]c2nnsc12	N	944.4
CCOCc1[nH+]c(CN)nc2nnsc12	N	937.0
CCOCc1nc(CN)nc2[nH+]nsc12	N	895.7
CCOCc1nc(CN)nc2n[nH+]sc12	N	863.0